# Computed bond strengths (isolated molecules, 298.15 K, some bonds left out, ±0.5 kcal/mol)

## CN1CCN(Cl)CC1

bond: radicals formed; bond dissociation enthalpy (kcal/mol)
C-H: [CH2]N1CCN(Cl)CC1 + [H] (hydrogen atom); 94.2
C-H: CN1[CH]CN(Cl)CC1 + [H] (hydrogen atom); 93.0
C-N: [CH3] (methyl radical) + ClN1CC[N]CC1; 81.2
Cl-N: CN1CC[N]CC1 + [Cl] (chlorine atom); 59.3

## CN1CCN(N(C)C)CC1

C-H: CN1[CH]CN(N(C)C)CC1 + [H] (hydrogen atom); 93.5
C-H: CN1C[CH]N(N(C)C)CC1 + [H] (hydrogen atom); 93.2
C-H: [CH2]N1CCN(N(C)C)CC1 + [H] (hydrogen atom); 92.9
C-H: [CH2]N(C)N1CCN(C)CC1 + [H] (hydrogen atom); 92.6
C-N: [CH3] (methyl radical) + CN(C)N1CC[N]CC1; 81.1
C-N: C[N]N1CCN(C)CC1 + [CH3] (methyl radical); 63.8
N-N: CN1CC[N]CC1 + C[N]C; 57.8

## CN1CCN(S)CC1

C-H: CN1C[CH]N(S)CC1 + [H] (hydrogen atom); 92.7
C-H: [CH2]N1CCN(S)CC1 + [H] (hydrogen atom); 91.1
C-H: CN1[CH]CN(S)CC1 + [H] (hydrogen atom); 91.0
C-N: [CH3] (methyl radical) + SN1CC[N]CC1; 79.1
S-H: CN1CCN([S])CC1 + [H] (hydrogen atom); 68.6
N-S: CN1CC[N]CC1 + [SH] (sulfanyl radical); 61.2

## CN1CCN([N+](=O)[O-])CC1

C-H: CN1C[CH]N([N+](=O)[O-])CC1 + [H] (hydrogen atom); 94.2
C-H: [CH2]N1CCN([N+](=O)[O-])CC1 + [H] (hydrogen atom); 93.8
C-H: CN1[CH]CN([N+](=O)[O-])CC1 + [H] (hydrogen atom); 93.2
C-N: [CH3] (methyl radical) + O=[N+]([O-])N1CC[N]CC1; 81.1
N-N: CN1CC[N]CC1 + O=[N+][O-]; 48.7

## CN1CCNCC1

N-H: CN1CC[N]CC1 + [H] (hydrogen atom); 95.2
C-H: CN1C[CH]NCC1 + [H] (hydrogen atom); 93.0
C-H: [CH2]N1CCNCC1 + [H] (hydrogen atom); 92.8
C-H: CN1[CH]CNCC1 + [H] (hydrogen atom); 92.6
C-N: [CH3] (methyl radical) + C1CNCC[N]1; 79.9

## COC(=O)N1CCN(C(=O)OC)CC1

C-H: [CH2]OC(=O)N1CCN(C(=O)OC)CC1 + [H] (hydrogen atom); 99.3
C-O: C[O] (methoxy radical) + COC(=O)N1CCN([C]=O)CC1; 98.2
C-N: CO[C]=O + COC(=O)N1CC[N]CC1; 97.0
C-H: COC(=O)N1[CH]CN(C(=O)OC)CC1 + [H] (hydrogen atom); 94.4
C-O: [CH3] (methyl radical) + COC(=O)N1CCN(C([O])=O)CC1; 85.7

## COC(=O)N1CCN(C(N)=O)CC1

N-H: COC(=O)N1CCN(C([NH])=O)CC1 + [H] (hydrogen atom); 106.8
C-H: [CH2]OC(=O)N1CCN(C(N)=O)CC1 + [H] (hydrogen atom); 99.3
C-O: C[O] (methoxy radical) + NC(=O)N1CCN([C]=O)CC1; 98.2
C-N: CO[C]=O + NC(=O)N1CC[N]CC1; 96.6
C-N: COC(=O)N1CCN([C]=O)CC1 + [NH2] (amino radical); 94.9
C-H: COC(=O)N1[CH]CN(C(N)=O)CC1 + [H] (hydrogen atom); 94.5
C-H: COC(=O)N1C[CH]N(C(N)=O)CC1 + [H] (hydrogen atom); 93.7
C-N: COC(=O)N1CC[N]CC1 + N[C]=O; 89.0
C-O: [CH3] (methyl radical) + NC(=O)N1CCN(C([O])=O)CC1; 85.6

## COC(=O)N1CCN(C)CC1

C-H: [CH2]OC(=O)N1CCN(C)CC1 + [H] (hydrogen atom); 99.1
C-O: C[O] (methoxy radical) + CN1CCN([C]=O)CC1; 97.9
C-N: CO[C]=O + CN1CC[N]CC1; 97.6
C-H: COC(=O)N1[CH]CN(C)CC1 + [H] (hydrogen atom); 94.3
C-H: [CH2]N1CCN(C(=O)OC)CC1 + [H] (hydrogen atom); 93.3
C-H: COC(=O)N1C[CH]N(C)CC1 + [H] (hydrogen atom); 93.2
C-O: [CH3] (methyl radical) + CN1CCN(C([O])=O)CC1; 85.1
C-N: COC(=O)N1CC[N]CC1 + [CH3] (methyl radical); 80.8